Calculated proton affinities (isolated molecules, 298.15 K, ±2 kJ/mol)

FC(F)(F)CN=CCC1CC1:

ion formed: atom, proton affinity (kJ/mol)
FC(F)(F)C[NH+]=CCC1CC1: N, 918.5

NS(=O)(=O)c1ncsc1C(F)(F)F:

NS(=O)(=O)c1[nH+]csc1C(F)(F)F: N, 859.1
NS(=O)(=[OH+])c1ncsc1C(F)(F)F: O, 802.1

CCc1cc(C=O)no1:

CCc1cc(C=O)[nH+]o1: N, 845.6
CCc1cc(C=[OH+])no1: O, 793.2

O=C(C=CC(O)S)c1ccncc1:

O=C(C=CC(O)S)c1cc[nH+]cc1: N, 930.3
OC(S)C=CC(=[OH+])c1ccncc1: O, 867.7

O=C(Cc1ccccc1)c1cccc(S)c1:

[OH+]=C(Cc1ccccc1)c1cccc(S)c1: O, 886.1
O=C(Cc1ccccc1)c1cccc([SH2+])c1: S, 790.6